# Bond dissociation enthalpy by substituent (computed, gas phase, 298.15 K, ±0.5 kcal/mol)

substituent: molecule | product | bond dissociation enthalpy (kcal/mol)
4-fluorophenyl: CC(Cc1ccc(F)cc1)OC(=O)CS | C[CH]OC(=O)CS + [CH2]c1ccc(F)cc1 | 78.3
carboxy: CC(CC(=O)O)OC(=O)CS | C[CH]OC(=O)CS + [CH2]C(=O)O | 85.6
ethyl: CCCC(C)OC(=O)CS | [CH2]CC + C[CH]OC(=O)CS | 89.4
acetoxy: CC(=O)OCC(C)OC(=O)CS | [CH2]OC(C)=O + C[CH]OC(=O)CS | 89.7
H: CC(C)OC(=O)CS | [CH3] + C[CH]OC(=O)CS | 90.0
fluoromethyl: CC(CCF)OC(=O)CS | C[CH]OC(=O)CS + [CH2]CF | 90.3
cyanomethyl: CC(CCC#N)OC(=O)CS | C[CH]OC(=O)CS + [CH2]CC#N | 90.9

methylsulfonyl: CC(=O)OC(=O)CCC(=O)S(C)(=O)=O | CC(=O)OC(=O)[CH]CC(=O)S(C)(=O)=O + [H] | 95.3
4-cyanophenyl: CC(=O)OC(=O)CCC(=O)c1ccc(C#N)cc1 | CC(=O)OC(=O)[CH]CC(=O)c1ccc(C#N)cc1 + [H] | 95.3
methyl: CC(=O)CCC(=O)OC(C)=O | CC(=O)C[CH]C(=O)OC(C)=O + [H] | 95.4
tert-butyl: CC(=O)OC(=O)CCC(=O)C(C)(C)C | CC(=O)OC(=O)[CH]CC(=O)C(C)(C)C + [H] | 95.7
carboxy: CC(=O)OC(=O)CCC(=O)C(=O)O | CC(=O)OC(=O)[CH]CC(=O)C(=O)O + [H] | 95.8
allyl: C=CCC(=O)CCC(=O)OC(C)=O | C=CCC(=O)C[CH]C(=O)OC(C)=O + [H] | 96.1
H: CC(=O)OC(=O)CCC=O | CC(=O)OC(=O)[CH]CC=O + [H] | 96.4
difluoromethyl: CC(=O)OC(=O)CCC(=O)C(F)F | CC(=O)OC(=O)[CH]CC(=O)C(F)F + [H] | 96.7
cyano: CC(=O)OC(=O)CCC(=O)C#N | CC(=O)OC(=O)[CH]CC(=O)C#N + [H] | 96.8

vinyl: C=CCS(=O)(=O)NCC1CC1 | C=C[CH]S(=O)(=O)NCC1CC1 + [H] | 88.2
ethynyl: C#CCS(=O)(=O)NCC1CC1 | C#C[CH]S(=O)(=O)NCC1CC1 + [H] | 91.0
amino: NCS(=O)(=O)NCC1CC1 | N[CH]S(=O)(=O)NCC1CC1 + [H] | 91.6
hydroxy: O=S(=O)(CO)NCC1CC1 | O=S(=O)([CH]O)NCC1CC1 + [H] | 93.2
methylthio: CSCS(=O)(=O)NCC1CC1 | CS[CH]S(=O)(=O)NCC1CC1 + [H] | 94.3
methoxy: COCS(=O)(=O)NCC1CC1 | CO[CH]S(=O)(=O)NCC1CC1 + [H] | 96.3
acetyl: CC(=O)CS(=O)(=O)NCC1CC1 | CC(=O)[CH]S(=O)(=O)NCC1CC1 + [H] | 97.7
carboxy: O=C(O)CS(=O)(=O)NCC1CC1 | O=C(O)[CH]S(=O)(=O)NCC1CC1 + [H] | 98.6
methoxycarbonyl: COC(=O)CS(=O)(=O)NCC1CC1 | COC(=O)[CH]S(=O)(=O)NCC1CC1 + [H] | 98.7
carbamoyl: NC(=O)CS(=O)(=O)NCC1CC1 | NC(=O)[CH]S(=O)(=O)NCC1CC1 + [H] | 98.8
isopropyl: CC(C)CS(=O)(=O)NCC1CC1 | CC(C)[CH]S(=O)(=O)NCC1CC1 + [H] | 99.2
methyl: CCS(=O)(=O)NCC1CC1 | C[CH]S(=O)(=O)NCC1CC1 + [H] | 100.1
tert-butyl: CC(C)(C)CS(=O)(=O)NCC1CC1 | CC(C)(C)[CH]S(=O)(=O)NCC1CC1 + [H] | 100.2
fluoro: O=S(=O)(CF)NCC1CC1 | O=S(=O)([CH]F)NCC1CC1 + [H] | 100.4
ethyl: CCCS(=O)(=O)NCC1CC1 | CC[CH]S(=O)(=O)NCC1CC1 + [H] | 100.5
nitro: O=[N+]([O-])CS(=O)(=O)NCC1CC1 | O=[N+]([O-])[CH]S(=O)(=O)NCC1CC1 + [H] | 101.3
aminomethyl: NCCS(=O)(=O)NCC1CC1 | NC[CH]S(=O)(=O)NCC1CC1 + [H] | 101.6
hydroxymethyl: O=S(=O)(CCO)NCC1CC1 | O=S(=O)([CH]CO)NCC1CC1 + [H] | 102.0
trifluoromethyl: O=S(=O)(CC(F)(F)F)NCC1CC1 | O=S(=O)([CH]C(F)(F)F)NCC1CC1 + [H] | 103.5
H: CS(=O)(=O)NCC1CC1 | [CH2]S(=O)(=O)NCC1CC1 + [H] | 104.0